# Calculated conformers (gas phase, atoms numbered as in the SMILES, hydrogens last, from a machine-learned potential, ±0.1 kcal/mol)

## CC#C[C@@H]1O[C@@H]1CCl

conformer: shape, ΔE (kcal/mol)
- 1: O5-C6-C7-Cl8 -164°, 0.00
- 2: O5-C6-C7-Cl8 83°, 0.69

## NC(=O)[C@@H]1CCC[C@@H](CCO)C1

- 1: H13-N1-C2-O3 -9°; N1-C2-C4-C5 175°; C7-C8-C9-C10 -62°; C8-C9-C10-O11 -62°; C9-C10-O11-H27 67°; C2 on C4 axial; C9 on C8 equatorial, 0.00
- 2: H13-N1-C2-O3 168°; N1-C2-C4-C5 -51°; C7-C8-C9-C10 -64°; C8-C9-C10-O11 -178°; C9-C10-O11-H27 59°; C2 on C4 axial; C9 on C8 equatorial, 0.06
- 3: H13-N1-C2-O3 9°; N1-C2-C4-C5 -53°; C7-C8-C9-C10 -173°; C8-C9-C10-O11 178°; C9-C10-O11-H27 -60°; C2 on C4 axial; C9 on C8 equatorial, 0.08
- 4: H13-N1-C2-O3 -10°; N1-C2-C4-C5 175°; C7-C8-C9-C10 -63°; C8-C9-C10-O11 81°; C9-C10-O11-H27 -180°; C2 on C4 axial; C9 on C8 equatorial, 1.17
- 5: H13-N1-C2-O3 168°; N1-C2-C4-C5 -50°; C7-C8-C9-C10 62°; C8-C9-C10-O11 178°; C9-C10-O11-H27 56°; C2 on C4 axial; C9 on C8 equatorial, 1.38

## NC(=O)[C@@H]1CCC[C@H](CCO)C1

- 1: H13-N1-C2-O3 5°; N1-C2-C4-C5 -125°; C7-C8-C9-C10 174°; C8-C9-C10-O11 -57°; C9-C10-O11-H27 -63°; C2 on C4 equatorial; C9 on C8 equatorial, 0.00
- 2: H13-N1-C2-O3 6°; N1-C2-C4-C5 -133°; C7-C8-C9-C10 175°; C8-C9-C10-O11 -57°; C9-C10-O11-H27 -64°; C2 on C4 equatorial; C9 on C8 equatorial, 0.01
- 3: H13-N1-C2-O3 -177°; N1-C2-C4-C5 -115°; C7-C8-C9-C10 65°; C8-C9-C10-O11 58°; C9-C10-O11-H27 63°; C2 on C4 equatorial; C9 on C8 equatorial, 0.15
- 4: H13-N1-C2-O3 -174°; N1-C2-C4-C5 -117°; C7-C8-C9-C10 176°; C8-C9-C10-O11 -61°; C9-C10-O11-H27 67°; C2 on C4 equatorial; C9 on C8 equatorial, 0.51
- 5: H13-N1-C2-O3 1°; N1-C2-C4-C5 -123°; C7-C8-C9-C10 64°; C8-C9-C10-O11 173°; C9-C10-O11-H27 60°; C2 on C4 equatorial; C9 on C8 equatorial, 0.73

## CP(C)[C@@H](C=O)[P@@](C)OC(=O)/C(=N\O)c1cnn[nH]1

- 1: C1-P2-C4-C5 -174°; P2-C4-C5-O6 93°; P2-C4-P7-C8 107°; C4-P7-O9-C10 -40°; P7-O9-C10-O11 4°; hydrogen bond N19-H···O6 1.92 Å, 0.00
- 2: C1-P2-C4-C5 130°; P2-C4-C5-O6 -112°; P2-C4-P7-C8 68°; C4-P7-O9-C10 81°; P7-O9-C10-O11 -4°, 0.12
- 3: C1-P2-C4-C5 50°; P2-C4-C5-O6 82°; P2-C4-P7-C8 76°; C4-P7-O9-C10 178°; P7-O9-C10-O11 12°; hydrogen bond N19-H···O11 2.16 Å, 0.48
- 4: C1-P2-C4-C5 74°; P2-C4-C5-O6 103°; P2-C4-P7-C8 -41°; C4-P7-O9-C10 75°; P7-O9-C10-O11 -9°; hydrogen bond N19-H···O11 2.20 Å, 1.20
- 5: C1-P2-C4-C5 54°; P2-C4-C5-O6 83°; P2-C4-P7-C8 82°; C4-P7-O9-C10 -45°; P7-O9-C10-O11 -2°, 1.42

## CP(C)[C@@H](C=O)[P@](C)OC(=O)/C(=N/O)c1cnn[nH]1

- 1: C1-P2-C4-C5 -167°; P2-C4-C5-O6 108°; P2-C4-P7-C8 -177°; C4-P7-O9-C10 -178°; P7-O9-C10-O11 -10°; hydrogen bond N19-H···O11 2.02 Å, 0.00
- 2: C1-P2-C4-C5 55°; P2-C4-C5-O6 26°; P2-C4-P7-C8 -79°; C4-P7-O9-C10 -77°; P7-O9-C10-O11 11°; hydrogen bond N19-H···O14 2.06 Å, 0.98
- 3: C1-P2-C4-C5 67°; P2-C4-C5-O6 64°; P2-C4-P7-C8 -72°; C4-P7-O9-C10 -177°; P7-O9-C10-O11 -8°; hydrogen bond N19-H···O11 2.02 Å, 1.02
- 4: C1-P2-C4-C5 68°; P2-C4-C5-O6 -89°; P2-C4-P7-C8 61°; C4-P7-O9-C10 178°; P7-O9-C10-O11 -10°; hydrogen bond N19-H···O14 2.06 Å, 1.12
- 5: C1-P2-C4-C5 -34°; P2-C4-C5-O6 -90°; P2-C4-P7-C8 61°; C4-P7-O9-C10 179°; P7-O9-C10-O11 -10°; hydrogen bond N19-H···O14 2.05 Å, 1.13

## CP(C)[C@@H](C=O)[P@](C)OC(=O)/C(=N\O)c1cnn[nH]1

- 1: C1-P2-C4-C5 163°; P2-C4-C5-O6 -138°; P2-C4-P7-C8 -76°; C4-P7-O9-C10 -74°; P7-O9-C10-O11 9°, 0.00
- 2: C1-P2-C4-C5 155°; P2-C4-C5-O6 27°; P2-C4-P7-C8 -78°; C4-P7-O9-C10 -76°; P7-O9-C10-O11 11°, 1.20
- 3: C1-P2-C4-C5 59°; P2-C4-C5-O6 -132°; P2-C4-P7-C8 -78°; C4-P7-O9-C10 -76°; P7-O9-C10-O11 4°; hydrogen bond N19-H···O11 2.17 Å, 1.46
- 4: C1-P2-C4-C5 -43°; P2-C4-C5-O6 99°; P2-C4-P7-C8 176°; C4-P7-O9-C10 -180°; P7-O9-C10-O11 -5°; hydrogen bond N19-H···O11 2.19 Å, 1.96
- 5: C1-P2-C4-C5 156°; P2-C4-C5-O6 25°; P2-C4-P7-C8 -78°; C4-P7-O9-C10 -130°; P7-O9-C10-O11 -7°; hydrogen bond N19-H···O11 2.20 Å, 2.62